Computed bond strengths of FCC1C=N1 (gas phase, 298.15 K, some bonds left out, machine-learned potential, ±0.4 kcal/mol)

bond: radicals formed; bond dissociation enthalpy (kcal/mol)
- C-C: [CH2]F + [CH]1C=N1; 95.0
- C-H: FCC1[C]=N1 + [H]; 100.6
- C-H: FC[C]1C=N1 + [H]; 103.3